# Calculated conformers of CC(C)C(F)(F)[C@H](N)[C@]12CCC[C@@]1(F)O2 (isolated molecules, atoms numbered as in the SMILES, hydrogens last, machine-learned potential, ±0.004 eV)

conformer: shape | relative energy (eV)
1: C1-C2-C4-F5 179°; C2-C4-C7-N8 -79°; C4-C7-N8-H24 180°; C4-C7-C9-C10 56° | 0.000
2: C1-C2-C4-F5 -56°; C2-C4-C7-N8 -60°; C4-C7-N8-H24 -174°; C4-C7-C9-C10 55° | 0.033
3: C1-C2-C4-F5 -66°; C2-C4-C7-N8 -171°; C4-C7-N8-H24 176°; C4-C7-C9-C10 54° | 0.084
4: C1-C2-C4-F5 57°; C2-C4-C7-N8 -86°; C4-C7-N8-H24 72°; C4-C7-C9-C10 66° | 0.087
5: C1-C2-C4-F5 67°; C2-C4-C7-N8 75°; C4-C7-N8-H24 150°; C4-C7-C9-C10 -53° | 0.089